Conformers (calculated, isolated molecules, atoms numbered as in the SMILES, hydrogens last, machine-learned potential, ±0.4 kJ/mol):

CN(CBr)C(=O)CBr:

conformer,shape,energy above the lowest (kJ/mol)
1,C1-N2-C3-Br4 71°; C1-N2-C5-O6 -168°; N2-C5-C7-Br8 74°,0.0
2,C1-N2-C3-Br4 -72°; C1-N2-C5-O6 169°; N2-C5-C7-Br8 78°,1.0
3,C1-N2-C3-Br4 65°; C1-N2-C5-O6 3°; N2-C5-C7-Br8 82°,4.4
4,C1-N2-C3-Br4 78°; C1-N2-C5-O6 10°; N2-C5-C7-Br8 -177°,7.1
5,C1-N2-C3-Br4 71°; C1-N2-C5-O6 -167°; N2-C5-C7-Br8 178°,10.0

15
CN(CBr)C(=O)CBr conformer 1, 0.0 kJ/mol
C 0.1564 1.2944 -0.5667
N -0.0852 -0.1361 -0.4709
C 0.1686 -0.9122 -1.6242
Br 2.1064 -1.0807 -2.0020
C -0.1818 -0.8061 0.7264
O -0.1769 -2.0183 0.7972
C -0.3078 0.0272 1.9817
Br -2.0895 0.7886 2.1253
H -0.1499 1.6266 -1.5558
H -0.4404 1.8297 0.1643
H 1.2138 1.5301 -0.4377
H -0.2395 -0.4413 -2.5097
H -0.1817 -1.9247 -1.4833
H 0.3918 0.8551 2.0250
H -0.1844 -0.6323 2.8304

15
CN(CBr)C(=O)CBr conformer 2, 1.0 kJ/mol
C -1.3000 -0.0739 -0.6002
N -0.1308 0.5174 0.0292
C 0.2541 1.7966 -0.4404
Br 1.0331 1.7258 -2.2560
C 0.8132 -0.1921 0.7368
O 1.8689 0.3000 1.0810
C 0.4823 -1.6144 1.1257
Br 0.6992 -2.7917 -0.4042
H -1.6544 -0.9265 -0.0332
H -2.0907 0.6735 -0.6268
H -1.0772 -0.3932 -1.6181
H 1.0303 2.2101 0.1872
H -0.6052 2.4490 -0.5358
H -0.5298 -1.7501 1.4907
H 1.2070 -1.9306 1.8641

15
CN(CBr)C(=O)CBr conformer 3, 4.4 kJ/mol
C 1.5845 -0.3937 1.0034
N 0.4690 -0.1886 0.0915
C -0.2788 -1.3323 -0.2616
Br -1.2327 -2.1406 1.2783
C 0.0346 1.1036 -0.0919
O 0.5914 2.0440 0.4376
C -1.1036 1.3498 -1.0586
Br -2.8244 1.0079 -0.2288
H 2.0993 -1.3084 0.7176
H 2.2557 0.4537 0.9320
H 1.2340 -0.4885 2.0309
H 0.3696 -2.1308 -0.6039
H -1.0553 -1.1167 -0.9818
H -1.0562 0.7388 -1.9539
H -1.0871 2.4020 -1.3107

15
CN(CBr)C(=O)CBr conformer 4, 7.1 kJ/mol
C 1.3792 1.3557 0.1920
N 0.4019 0.3491 -0.1979
C 0.9080 -0.9158 -0.5455
Br 1.4185 -2.0267 1.0327
C -0.9061 0.5321 0.2240
O -1.2686 1.5624 0.7382
C -1.8307 -0.6470 -0.0384
Br -3.6328 -0.2782 0.5040
H 1.8276 1.1061 1.1549
H 2.1567 1.4006 -0.5672
H 0.8793 2.3135 0.2681
H 1.8306 -0.8184 -1.1034
H 0.1957 -1.5273 -1.0813
H -1.4975 -1.5198 0.5179
H -1.8617 -0.8861 -1.0980

CC(=O)Oc1cccc2cc(C(C)(C)C)[nH]c12:

conformer,shape,energy above the lowest (kJ/mol)
1,C1-C2-O4-C5 -176°; C2-O4-C5-C6 139°; C10-C11-C12-C13 -1°; hydrogen bond N16-H···O3 2.07 Å,0.0
2,C1-C2-O4-C5 180°; C2-O4-C5-C6 -53°; C10-C11-C12-C13 120°,7.8
3,C1-C2-O4-C5 -179°; C2-O4-C5-C6 178°; C10-C11-C12-C13 -176°; hydrogen bond N16-H···O3 1.86 Å,10.8
4,C1-C2-O4-C5 -6°; C2-O4-C5-C6 96°; C10-C11-C12-C13 119°,15.4

CC(C)(C)[C@@H](OB(O)[C@H]1C[C@H](Cl)C1)C(=O)c1ccccc1:

conformer,shape,energy above the lowest (kJ/mol)
1,C1-C2-C5-O6 -57°; C2-C5-O6-B7 -164°; C5-O6-B7-O8 -2°; O6-B7-O8-H32 -1°; O6-B7-C9-C10 -89°,0.0
2,C1-C2-C5-O6 176°; C2-C5-O6-B7 -161°; C5-O6-B7-O8 2°; O6-B7-O8-H32 179°; O6-B7-C9-C10 77°,0.5
3,C1-C2-C5-O6 -60°; C2-C5-O6-B7 -166°; C5-O6-B7-O8 4°; O6-B7-O8-H32 -1°; O6-B7-C9-C10 94°,4.2
4,C1-C2-C5-O6 -58°; C2-C5-O6-B7 -172°; C5-O6-B7-O8 1°; O6-B7-O8-H32 -3°; O6-B7-C9-C10 157°,6.8
5,C1-C2-C5-O6 64°; C2-C5-O6-B7 -161°; C5-O6-B7-O8 -3°; O6-B7-O8-H32 -1°; O6-B7-C9-C10 33°,7.1

C1CC[C@@H]2O[C@@H]3CNCC[C@@H]3C[C@@H]2C1:

conformer,shape,energy above the lowest (kJ/mol)
1,differs in other angles,0.0
2,differs in other angles,0.6
3,differs in other angles,1.0
4,differs in other angles,7.2
5,differs in other angles,12.5

FC(F)(F)OC#CCS:

conformer,shape,energy above the lowest (kJ/mol)
1,F1-C2-O5-C6 61°; C7-C8-S9-H12 -61°,0.0
2,F1-C2-O5-C6 -180°; C7-C8-S9-H12 -180°,3.9

12
FC(F)(F)OC#CCS conformer 1, 0.0 kJ/mol
F -1.5160 -0.0972 -2.2624
C -1.8348 0.9731 -1.5560
F -1.0208 1.9564 -1.9012
F -3.0741 1.3185 -1.8180
O -1.7761 0.7220 -0.2056
C -0.5877 0.3586 0.2438
C 0.4698 0.0303 0.7051
C 1.7439 -0.3998 1.2620
S 2.1742 -2.1255 0.8707
H 1.7507 -0.2578 2.3397
H 2.5567 0.1934 0.8469
H 1.1143 -2.6721 1.4748

12
FC(F)(F)OC#CCS conformer 2, 3.9 kJ/mol
F 0.5246 3.3635 -1.9130
C 0.0286 2.2833 -1.3555
F -0.5687 1.5463 -2.2756
F -0.8706 2.6271 -0.4499
O 1.0874 1.6164 -0.7853
C 0.7716 0.4896 -0.1713
C 0.5587 -0.5402 0.4044
C 0.2482 -1.7836 1.0970
S -1.5534 -2.0617 0.9983
H 0.5476 -1.7154 2.1399
H 0.7695 -2.6144 0.6279
H -1.5436 -3.2108 1.6831

CC(C)CC(=O)NCS(C)(=O)=O:

conformer,shape,energy above the lowest (kJ/mol)
1,C1-C2-C4-C5 65°; C2-C4-C5-O6 33°; C4-C5-N7-C8 -180°; C5-N7-C8-S9 -100°; N7-C8-S9-C10 68°,0.0
2,C1-C2-C4-C5 -173°; C2-C4-C5-O6 48°; C4-C5-N7-C8 -175°; C5-N7-C8-S9 96°; N7-C8-S9-C10 -72°,0.2
3,C1-C2-C4-C5 -60°; C2-C4-C5-O6 101°; C4-C5-N7-C8 -178°; C5-N7-C8-S9 96°; N7-C8-S9-C10 -71°,3.3
4,C1-C2-C4-C5 64°; C2-C4-C5-O6 83°; C4-C5-N7-C8 175°; C5-N7-C8-S9 -93°; N7-C8-S9-C10 74°,3.4